Isomers of C8H12O2S, computed (isolated molecules, 298.15 K, machine-learned potential, ±2 kJ/mol)

| isomer | enthalpy above the lowest of these (kJ/mol) |
| --- | --- |
| C=CCOC(=S)CCC(C)=O | 0 |
| C=CCC(=S)OCCC(C)=O | 1 |
| C=CCCOC(=S)CC(C)=O | 2 |
| C#CCCOC(=S)CCCO | 119 |
| S=C(C[C@H]1CO1)OCC1CC1 | 147 |
| CC#CCC(=S)OCCOC | 161 |